**Reaction energies (computed, gas phase, 298.15 K, ±3 kJ/mol)**

reaction: type, ΔH (kJ/mol)
CC(=O)NCC(=O)CO + C#N = CC(=O)NCC(O)(C#N)CO: addition of hydrogen cyanide to the carbonyl group, -66.5